Electron affinities of radicals (computed, gas phase, 298.15 K, ±0.4 kcal/mol)

radical,anion,electron affinity (kcal/mol)
CCCC(=O)[CH]O,CCCC(=O)[CH-]O,33.6
CC[CH]C(=O)CO,CC[CH-]C(=O)CO,47.7
CCCC(=O)C[O],CCCC(=O)C[O-],53.2
CN(CBr)C(=O)[CH]B(O)O,CN(CBr)C(=O)[CH-]B(O)O,66.7
CN(CBr)C(=O)CB([O])O,CN(CBr)C(=O)CB([O-])O,82.7